Dissociation curves of methylammonium (C[NH3+]) and chloromethane (CCl), H···Cl, computed (gas phase, molecules kept rigid in the shapes that they have in contact, zero with the same shapes far apart, ±0.4 kJ/mol):

distance (Å)	interaction energy (kJ/mol)
1.79	-29.3
1.99	-48.1
2.19	-52.3
2.39	-49.9
2.59	-45.1
2.89	-37.2
3.19	-30.3
3.69	-21.9
4.19	-16.4
5.19	-10.1
6.19	-6.7
8.19	-3.7